# Conformers, calculated (gas phase, atoms numbered as in the SMILES, hydrogens last, from a machine-learned potential, ±0.004 eV)

## COC(=O)[C@@]1(C(=O)c2ncon2)CCN(C(C)(C)C)[C@H](C)C1

conformer: shape | energy above the lowest (eV)
1: C1-O2-C3-O4 -2°; O2-C3-C5-C6 -32°; C3-C5-C6-O7 116°; C5-C6-C8-N9 -168°; C14-N15-C16-C17 -171°; C3 on C5 equatorial; C6 on C5 axial; C16 on N15 equatorial; C21 on C20 axial | 0.000
2: C1-O2-C3-O4 1°; O2-C3-C5-C6 154°; C3-C5-C6-O7 116°; C5-C6-C8-N9 -178°; C14-N15-C16-C17 73°; C3 on C5 equatorial; C6 on C5 axial; C16 on N15 equatorial; C21 on C20 axial | 0.041
3: C1-O2-C3-O4 1°; O2-C3-C5-C6 154°; C3-C5-C6-O7 116°; C5-C6-C8-N9 10°; C14-N15-C16-C17 -170°; C3 on C5 equatorial; C6 on C5 axial; C16 on N15 equatorial; C21 on C20 axial | 0.048
4: C1-O2-C3-O4 2°; O2-C3-C5-C6 37°; C3-C5-C6-O7 -118°; C5-C6-C8-N9 171°; C14-N15-C16-C17 73° | 0.087

## O=C(O)CN[C@@H](C(=O)O)C(F)(F)F

1: O1-C2-O3-H14 1°; O1-C2-C4-N5 18°; C2-C4-N5-C6 -163°; C4-N5-C6-C7 63°; N5-C6-C7-O8 -134° | 0.000
2: O1-C2-O3-H14 -1°; O1-C2-C4-N5 -19°; C2-C4-N5-C6 176°; C4-N5-C6-C7 179°; N5-C6-C7-O8 42° | 0.012
3: O1-C2-O3-H14 -1°; O1-C2-C4-N5 -19°; C2-C4-N5-C6 174°; C4-N5-C6-C7 168°; N5-C6-C7-O8 -122° | 0.027
4: O1-C2-O3-H14 0°; O1-C2-C4-N5 -10°; C2-C4-N5-C6 -99°; C4-N5-C6-C7 -67°; N5-C6-C7-O8 64° | 0.036
5: O1-C2-O3-H14 -1°; O1-C2-C4-N5 142°; C2-C4-N5-C6 -173°; C4-N5-C6-C7 179°; N5-C6-C7-O8 41° | 0.055